**Geometry (computed, isolated molecules, Å, at the energy minimum)**

C/C(Cl)=C\S(C)(=O)=O, C4H7ClO2S:

15
C4H7ClO2S
H 1.2395 1.9163 1.6502
O -0.9767 -1.1649 1.1108
H 0.0809 0.5793 1.8996
O -1.8673 -1.5070 -1.1818
Cl 0.2283 3.1003 -0.7464
H 0.4099 -3.0297 -0.5289
C -0.0309 1.5537 0.0033
C 0.2250 1.5632 1.4697
H 1.4664 -1.6450 -0.1224
C 0.6395 -1.9869 -0.7380
H -0.5691 0.7247 -1.8570
H 0.8466 -1.8504 -1.7956
C -0.4216 0.5600 -0.7991
H -0.4557 2.2678 1.9460
S -0.8146 -1.0814 -0.3104

Rotational constants (GHz): 2.926, 0.796, 0.731

C/C(Cl)=C\c1ccncc1, C8H8ClN:

18
C8H8ClN
Cl 1.4127 2.5653 2.4926
C 1.0006 1.5278 1.1570
H -0.5167 1.0495 -1.3575
C -1.2967 -2.4900 -0.2586
C -0.4802 -0.3051 0.3236
H 2.8988 1.7774 0.2511
N -1.4915 -2.1657 -1.5400
H -1.5463 -3.5064 0.0173
H 1.6186 2.7068 -0.5134
H -0.6779 -1.9368 1.7188
H 1.7112 0.9547 -0.7739
C 1.8522 1.7496 -0.0469
C -0.6993 0.0433 -1.0093
H -0.4294 0.5678 2.3180
C -1.1959 -0.9115 -1.8879
C 0.0216 0.6348 1.3363
C -0.8088 -1.6096 0.6965
H -1.3730 -0.6519 -2.9238

Rotational constants (GHz): 3.407, 0.539, 0.484

C/C(F)=C/B(O)O, C3H6BFO2:

13
C3H6BFO2
H -0.6301 1.7569 1.2761
C -0.3363 -0.1681 -0.4931
H -0.4384 -0.8615 -1.3171
O -1.3809 1.8759 0.6923
O -2.4147 1.0034 -1.2190
H 1.6049 -2.0597 -0.6407
C 1.7865 -1.3996 0.2016
H 2.7599 -0.9248 0.0831
C 0.7233 -0.3700 0.2850
F 0.9351 0.4571 1.3499
H -3.0201 1.7226 -1.0276
H 1.8120 -1.9855 1.1197
B -1.4014 0.9533 -0.3102

Rotational constants (GHz): 5.532, 1.572, 1.234

C/C(F)=C/[C@H]1CO1, C5H7FO:

14
C5H7FO
H -1.0246 2.2713 2.3873
H 1.0518 -2.8561 -0.7751
C -0.0487 -1.0530 -0.5763
H 1.1332 0.6306 -0.3442
C -0.3760 2.0041 1.5630
C 0.1735 0.1806 -0.1343
H 0.6846 2.1565 1.7211
C -0.8100 0.9816 0.6085
H -1.7850 0.5352 0.7500
O -0.8501 2.3790 0.2713
F -1.2432 -1.6392 -0.3331
C 0.8663 -1.9394 -1.3336
H 0.4169 -2.2143 -2.2871
H 1.8115 -1.4368 -1.5177

Rotational constants (GHz): 6.936, 1.373, 1.251

C/C(F)=C/CC#N, C5H6FN:

13
C5H6FN
H -1.4103 1.2582 -0.8844
H -0.4374 -1.2039 0.7296
C -2.3013 0.8872 0.9657
C 0.8284 0.0025 -0.3694
H 1.9961 -1.5213 0.5294
H -2.3308 -0.2362 -0.7801
F 0.9492 1.0823 -1.1727
C -0.3709 -0.3416 0.0836
C 2.1316 -0.6549 -0.1112
N -2.8232 1.2483 1.9316
H 2.5862 -0.9703 -1.0493
H 2.8124 0.0439 0.3726
C -1.6300 0.4059 -0.2454

Rotational constants (GHz): 6.564, 1.273, 1.180